Bond strengths of COCN(C)C(=O)CC(=O)O (calculated, gas phase, 298.15 K, from a machine-learned potential, ±0.5 kcal/mol)

bond  radicals formed                                bond dissociation enthalpy (kcal/mol)
C-C   COCN(C)[C]=O + [CH2]C(=O)O                     81.4
C-O   methoxy radical, C[O] + [CH2]N(C)C(=O)CC(=O)O  81.6
C-O   methyl radical, [CH3] + CN(C[O])C(=O)CC(=O)O   85.0
C-C   [CH2]C(=O)N(C)COC + O=[C]O                     89.5
C-N   [CH2]OC + C[N]C(=O)CC(=O)O                     91.3
C-N   COC[N]C(=O)CC(=O)O + methyl radical, [CH3]     91.5
C-H   COCN(C)C(=O)[CH]C(=O)O + hydrogen atom, [H]    93.0
C-H   [CH2]N(COC)C(=O)CC(=O)O + hydrogen atom, [H]   94.4
C-H   CO[CH]N(C)C(=O)CC(=O)O + hydrogen atom, [H]    94.5
C-N   C[N]COC + O=[C]CC(=O)O                         95.1
C-H   [CH2]OCN(C)C(=O)CC(=O)O + hydrogen atom, [H]   98.1
C-O   COCN(C)C(=O)C[C]=O + hydroxyl radical, [OH]    110.7
O-H   COCN(C)C(=O)CC([O])=O + hydrogen atom, [H]     111.6